Computed tautomeric equilibria (isolated molecules, 298.15 K, machine-learned potential, ±0.4 kcal/mol)

tautomer A,tautomer B,ΔH (A to B) (kcal/mol),ΔG (A to B) (kcal/mol)
C=C(O)C1COC(CO)C1,CC(=O)C1COC(CO)C1,-11.3,-11.5
CC(O)=C1COC(CO)C1,CC(=O)C1COC(CO)C1,-9.2,-9.4
CC(O)=C1COC(Cl)C1,CC(=O)C1COC(Cl)C1,-9.8,-10.0
C=C(O)C1COC(Cl)C1,CC(=O)C1COC(Cl)C1,-10.6,-11.2